# Computed conformers (gas phase, atoms numbered as in the SMILES, hydrogens last, machine-learned potential, ±0.4 kJ/mol)

## COc1nc(C(=O)N[C@]2(C(F)(F)F)CCCCNC2)n(C(F)F)n1

| conformer | shape | energy above the lowest (kJ/mol) |
| --- | --- | --- |
| 1 | C1-O2-C3-N4 180°; N4-C5-C6-O7 -177°; C5-C6-N8-C9 -174°; C6-N8-C9-C10 -89°; N8-C9-C10-F11 -56°; hydrogen bond N8-H···N4 2.18 Å | 0.0 |
| 2 | C1-O2-C3-N4 -3°; N4-C5-C6-O7 -177°; C5-C6-N8-C9 -171°; C6-N8-C9-C10 -91°; N8-C9-C10-F11 -62°; hydrogen bond N8-H···N4 2.21 Å | 0.8 |
| 3 | C1-O2-C3-N4 0°; N4-C5-C6-O7 173°; C5-C6-N8-C9 167°; C6-N8-C9-C10 74°; N8-C9-C10-F11 48°; hydrogen bond N8-H···N18 2.14 Å | 3.0 |
| 4 | C1-O2-C3-N4 -179°; N4-C5-C6-O7 -177°; C5-C6-N8-C9 179°; C6-N8-C9-C10 -80°; N8-C9-C10-F11 -179°; hydrogen bond N8-H···N4 2.21 Å | 9.8 |
| 5 | C1-O2-C3-N4 -1°; N4-C5-C6-O7 -179°; C5-C6-N8-C9 -173°; C6-N8-C9-C10 -92°; N8-C9-C10-F11 -57°; hydrogen bond N8-H···N4 2.21 Å | 18.0 |

## CP(C)CC(=O)Nc1ccncc1S(C)(=O)=O

| conformer | shape | energy above the lowest (kJ/mol) |
| --- | --- | --- |
| 1 | C1-P2-C4-C5 -75°; P2-C4-C5-O6 95°; C4-C5-N7-C8 172°; C5-N7-C8-C9 20°; C12-C13-S14-C15 -102°; hydrogen bond N7-H···O17 1.92 Å | 0.0 |
| 2 | C1-P2-C4-C5 -49°; P2-C4-C5-O6 -85°; C4-C5-N7-C8 -169°; C5-N7-C8-C9 1°; C12-C13-S14-C15 -98°; hydrogen bond N7-H···O16 1.90 Å | 0.8 |
| 3 | C1-P2-C4-C5 -47°; P2-C4-C5-O6 -80°; C4-C5-N7-C8 180°; C5-N7-C8-C9 -10°; C12-C13-S14-C15 92°; hydrogen bond N7-H···O17 1.87 Å | 1.1 |

## CC(=O)C(=O)/C=C/[C@H](O)c1ccncc1

| conformer | shape | energy above the lowest (kJ/mol) |
| --- | --- | --- |
| 1 | C1-C2-C4-O5 0°; C2-C4-C6-C7 -178°; C6-C7-C8-O9 3°; C7-C8-O9-H22 -177°; C7-C8-C10-C11 -104° | 0.0 |
| 2 | C1-C2-C4-O5 1°; C2-C4-C6-C7 178°; C6-C7-C8-O9 -126°; C7-C8-O9-H22 58°; C7-C8-C10-C11 -70° | 0.9 |
| 3 | C1-C2-C4-O5 -6°; C2-C4-C6-C7 -178°; C6-C7-C8-O9 7°; C7-C8-O9-H22 60°; C7-C8-C10-C11 -75° | 1.6 |
| 4 | C1-C2-C4-O5 0°; C2-C4-C6-C7 -180°; C6-C7-C8-O9 -133°; C7-C8-O9-H22 -176°; C7-C8-C10-C11 -94° | 3.1 |
| 5 | C1-C2-C4-O5 29°; C2-C4-C6-C7 6°; C6-C7-C8-O9 2°; C7-C8-O9-H22 -178°; C7-C8-C10-C11 -100° | 4.1 |

## CC(=O)C(=O)/C=C\[C@H](O)c1ccncc1

| conformer | shape | energy above the lowest (kJ/mol) |
| --- | --- | --- |
| 1 | C1-C2-C4-O5 -3°; C2-C4-C6-C7 -163°; C6-C7-C8-O9 -73°; C7-C8-O9-H22 72°; C7-C8-C10-C11 -59°; hydrogen bond O9-H···O5 2.01 Å | 0.0 |
| 2 | C1-C2-C4-O5 3°; C2-C4-C6-C7 168°; C6-C7-C8-O9 -144°; C7-C8-O9-H22 180°; C7-C8-C10-C11 -97° | 2.5 |
| 3 | C1-C2-C4-O5 3°; C2-C4-C6-C7 170°; C6-C7-C8-O9 -147°; C7-C8-O9-H22 -177°; C7-C8-C10-C11 -105° | 2.6 |
| 4 | C1-C2-C4-O5 9°; C2-C4-C6-C7 157°; C6-C7-C8-O9 66°; C7-C8-O9-H22 -64°; C7-C8-C10-C11 143°; hydrogen bond O9-H···O5 1.90 Å | 4.2 |

## NC[C@H](F)CC(F)(F)F

| conformer | shape | energy above the lowest (kJ/mol) |
| --- | --- | --- |
| 1 | H10-N1-C2-C3 -72°; N1-C2-C3-F4 63°; C2-C3-C5-C6 -81°; C3-C5-C6-F7 -177° | 0.0 |
| 2 | H10-N1-C2-C3 -67°; N1-C2-C3-F4 65°; C2-C3-C5-C6 -169°; C3-C5-C6-F7 -63° | 0.9 |
| 3 | H10-N1-C2-C3 68°; N1-C2-C3-F4 64°; C2-C3-C5-C6 -63°; C3-C5-C6-F7 -169° | 2.8 |
| 4 | H10-N1-C2-C3 55°; N1-C2-C3-F4 -57°; C2-C3-C5-C6 -170°; C3-C5-C6-F7 176° | 2.9 |
| 5 | H10-N1-C2-C3 -179°; N1-C2-C3-F4 -62°; C2-C3-C5-C6 -173°; C3-C5-C6-F7 174° | 3.3 |

## C/C(=C(F)/C(=N/c1ccnnc1)C(F)F)c1cncc(N)c1

| conformer | shape | energy above the lowest (kJ/mol) |
| --- | --- | --- |
| 1 | C2-C3-C5-N6 40°; C5-N6-C7-C8 109°; C3-C5-C13-F14 -83°; C1-C2-C16-C17 -119°; C19-C20-N21-H32 -154° | 0.0 |
| 2 | C2-C3-C5-N6 39°; C5-N6-C7-C8 -70°; C3-C5-C13-F14 35°; C1-C2-C16-C17 60°; C19-C20-N21-H32 -155° | 2.2 |
| 3 | C2-C3-C5-N6 -44°; C5-N6-C7-C8 123°; C3-C5-C13-F14 -87°; C1-C2-C16-C17 -58°; C19-C20-N21-H32 -27° | 4.4 |
| 4 | C2-C3-C5-N6 141°; C5-N6-C7-C8 -79°; C3-C5-C13-F14 -105°; C1-C2-C16-C17 -50°; C19-C20-N21-H32 -154° | 4.4 |
| 5 | C2-C3-C5-N6 -47°; C5-N6-C7-C8 -72°; C3-C5-C13-F14 150°; C1-C2-C16-C17 -59°; C19-C20-N21-H32 -158° | 7.8 |